## Electron affinities of radicals (calculated, gas phase, 298.15 K, from a machine-learned potential, ±0.02 eV)

radical,anion,electron affinity (eV)
CN(c1ccns1)C1(N)[N]CCCC(S)O1,CN(c1ccns1)C1(N)[N-]CCCC(S)O1,2.553
CN(c1ccns1)C1([NH])NCCCC(S)O1,CN(c1ccns1)C1([NH-])NCCCC(S)O1,2.624
C#C[CH]C(=O)C=CCC#N,C#C[CH-]C(=O)C=CCC#N,2.669
C#CCC(=O)C=C[CH]C#N,C#CCC(=O)C=C[CH-]C#N,2.772
CN(c1ccns1)C1(N)NCCCC([S])O1,CN(c1ccns1)C1(N)NCCCC([S-])O1,2.834
[C]#CCC(=O)C=CCC#N,[C-]#CCC(=O)C=CCC#N,3.489